**Conformers (calculated, gas phase, atoms numbered as in the SMILES, hydrogens last, from a machine-learned potential, ±0.004 eV)**

NN[C@H]1CCOC[C@@H](C(F)(F)F)C1

conformer	shape	ΔE (eV)
1	H14-N1-N2-C3 -29°; N1-N2-C3-C4 161°; C7-C8-C9-F10 69°	0.000
2	H14-N1-N2-C3 -156°; N1-N2-C3-C4 70°; C7-C8-C9-F10 -60°	0.002
3	H14-N1-N2-C3 155°; N1-N2-C3-C4 163°; C7-C8-C9-F10 -174°	0.020
4	H14-N1-N2-C3 152°; N1-N2-C3-C4 -65°; C7-C8-C9-F10 -59°	0.055
5	H14-N1-N2-C3 -152°; N1-N2-C3-C4 -55°; C7-C8-C9-F10 60°	0.076

NNC1CCOCC1

conformer	shape	ΔE (eV)
1	H9-N1-N2-C3 154°; N1-N2-C3-C4 -71°; N2 on C3 equatorial	0.000
2	H9-N1-N2-C3 -32°; N1-N2-C3-C4 60°; N2 on C3 equatorial	0.012
3	H9-N1-N2-C3 -151°; N1-N2-C3-C4 69°; N2 on C3 equatorial	0.043
4	H9-N1-N2-C3 87°; N1-N2-C3-C4 -66°; N2 on C3 equatorial	0.047

NN[C@H]1CCOCC[C@]1(F)/C=N/c1ccccc1

conformer	shape	ΔE (eV)
1	H19-N1-N2-C3 97°; N1-N2-C3-C4 -177°; C8-C9-C11-N12 -64°; C11-N12-C13-C14 -136°	0.000
2	H19-N1-N2-C3 84°; N1-N2-C3-C4 154°; C8-C9-C11-N12 -20°; C11-N12-C13-C14 -138°	0.019
3	H19-N1-N2-C3 -81°; N1-N2-C3-C4 -45°; C8-C9-C11-N12 -44°; C11-N12-C13-C14 137°	0.104
4	H19-N1-N2-C3 89°; N1-N2-C3-C4 174°; C8-C9-C11-N12 100°; C11-N12-C13-C14 137°	0.110
5	H19-N1-N2-C3 -35°; N1-N2-C3-C4 67°; C8-C9-C11-N12 -40°; C11-N12-C13-C14 -140°	0.121

NN[C@H]1CCOCC[C@]1(F)/C=N\c1ccccc1

conformer	shape	ΔE (eV)
1	H19-N1-N2-C3 -148°; N1-N2-C3-C4 164°; C8-C9-C11-N12 -54°; C11-N12-C13-C14 104°	0.000
2	H19-N1-N2-C3 34°; N1-N2-C3-C4 -45°; C8-C9-C11-N12 -53°; C11-N12-C13-C14 -86°	0.035
3	H19-N1-N2-C3 92°; N1-N2-C3-C4 153°; C8-C9-C11-N12 -46°; C11-N12-C13-C14 107°	0.081
4	H19-N1-N2-C3 -85°; N1-N2-C3-C4 160°; C8-C9-C11-N12 -29°; C11-N12-C13-C14 -106°; hydrogen bond N2-H···O6 2.29 Å	0.091
5	H19-N1-N2-C3 -61°; N1-N2-C3-C4 -42°; C8-C9-C11-N12 -53°; C11-N12-C13-C14 -86°	0.126